Geometry (computed, isolated molecules, Å, at the energy minimum)

**CC(C)(C)N[C@@H](O[C@H](F)CCO)n1nnc(C(=O)O)n1, C10H18FN5O4**

38
CC(C)(C)N[C@@H](O[C@H](F)CCO)n1nnc(C(=O)O)n1 C10H18FN5O4
C -2.8581 0.3008 -2.9061
H -0.9254 0.2060 -2.9027
O -0.9509 -0.8425 -1.0550
H -0.5021 0.0259 4.0773
N 1.9248 -1.9237 -0.2131
H 0.0806 2.9055 1.8098
H -1.4887 2.2987 2.3595
H -0.3997 -1.2461 2.8748
C -2.3183 -0.9692 -0.8021
H -0.3063 -1.5162 0.7924
H -0.1136 1.3107 0.1321
H -0.1343 2.4280 3.4934
C -0.4110 2.1873 2.4682
H -4.1118 -1.1202 -1.8857
C -0.7168 -0.2160 3.0373
H -3.0105 1.1669 -2.2507
C 4.1289 0.1845 -2.0333
O -1.6076 0.3743 -3.5576
H 4.9889 -1.4730 -1.7317
N -0.4201 0.5523 0.7307
H -2.6471 -0.1733 -0.1335
N 1.8184 0.1223 -1.0747
H 1.8031 0.8815 3.3318
F -2.5233 -2.1579 -0.1253
C -0.1676 -0.6834 0.1075
N 1.2072 -0.8317 -0.4037
H -2.7163 -1.8389 -2.6997
C 2.9935 -0.4468 -1.3057
C 1.5274 0.6266 2.3087
H 1.8643 -0.3937 2.1226
C 0.0142 0.7650 2.1281
O 4.1054 1.2990 -2.4612
O 5.1890 -0.6261 -2.1555
C -3.0539 -0.9850 -2.1127
H -1.7928 -0.1535 2.8805
N 3.0770 -1.6900 -0.7874
H -3.6073 0.3540 -3.6922
H 2.0608 1.2979 1.6349

Rotational constants (GHz): 0.381, 0.236, 0.181

**NS(=O)(=O)[C@@H]1CCCCNC1, C6H14N2O2S**

25
NS(=O)(=O)[C@@H]1CCCCNC1 C6H14N2O2S
C -0.2940 -1.6240 1.3371
H 2.5910 -1.2317 -0.5583
C 1.7536 -0.8065 -0.0035
H -1.4559 0.2384 -2.5050
H 0.8227 2.2086 0.1530
O -1.8295 2.8080 -0.4228
H -1.9155 -0.4505 1.6214
C 1.1710 0.3225 -0.8526
H 1.9738 0.8925 -1.3167
H 0.2643 -2.2128 -0.6450
C -0.3936 0.8039 1.1761
H 0.3874 0.7064 1.9396
H -0.9580 -2.4829 1.4341
H -2.0416 0.0471 -0.9402
S -0.9877 1.9711 -1.2164
O -0.3295 2.4796 -2.3789
H 0.2039 -1.4817 2.3072
N -1.8852 0.6933 -1.7120
N -1.1142 -0.4586 1.0056
C 0.2593 1.3094 -0.1089
H 1.3105 -2.8111 0.6301
H -1.0885 1.5692 1.5157
H 2.1734 -0.4195 0.9286
C 0.7603 -1.9323 0.2876
H 0.6219 -0.1386 -1.6756

Rotational constants (GHz): 1.794, 0.719, 0.633

**C=CCC[C@@H](C#N)CC, C8H13N**

22
C=CCC[C@@H](C#N)CC C8H13N
H -2.2007 0.9410 -0.0749
C 0.2142 -0.4925 -0.1970
C -0.7345 2.2989 0.6566
H 2.0036 -0.7420 -1.3220
H -1.7473 2.1999 -1.2132
H 0.4829 1.1482 -1.5313
H 2.5924 -3.0287 -0.5103
C -1.0833 2.1881 1.9376
H 0.7446 -1.8898 -1.7387
H -0.8369 0.0790 -1.9816
C 1.8673 -2.4191 0.0254
H -1.8687 1.5098 2.2454
C 1.2350 -1.3918 -0.9003
C -1.3555 1.5155 -0.4580
H 2.3832 -1.9318 0.8530
H -0.5982 2.7721 2.7062
C -0.8740 -1.2992 0.3694
H 1.1133 -3.0838 0.4449
C -0.3580 0.5745 -1.1353
H 0.0620 2.9840 0.3819
N -1.7409 -1.9363 0.7950
H 0.6995 0.0041 0.6474

Rotational constants (GHz): 2.333, 0.956, 0.863

**COC(=O)CO[C@@H]1C[C@@H]2CNCC[C@H]2[C@@H](NN)C1, C12H23N3O3**

41
COC(=O)CO[C@@H]1C[C@@H]2CNCC[C@H]2[C@@H](NN)C1 C12H23N3O3
H -1.5831 -0.0222 3.0661
H -3.6728 -1.1781 2.4891
H -5.0384 -0.2172 1.9015
C -3.9532 -0.3086 1.8722
H -1.7899 -1.7754 -1.3780
H -3.8358 0.2737 -0.1879
C 4.3618 0.2843 -1.1332
H 0.4155 -1.7850 -0.3483
H -3.7411 1.1360 3.2956
C 0.1771 0.5484 1.0845
H -1.5554 1.1089 -1.6898
C 0.7534 0.3179 -0.2980
H -0.6900 -0.4818 -3.4070
O 5.1331 0.4951 -2.0353
H 0.5597 1.2020 -0.9223
O 4.7217 -0.0384 0.1063
H -1.6392 1.5366 0.4727
H 6.5676 -0.8696 -0.3582
H 0.4740 -0.2931 1.7179
H -1.6295 -1.4490 1.0012
N -1.5854 -0.0145 -3.3020
N -1.9097 0.1942 -1.9313
C 0.1330 -0.9147 -0.9460
H -1.5215 1.7405 2.9017
C 2.8665 0.3517 -1.3377
H 2.6268 -0.4161 -2.0806
H 6.6025 0.8425 0.0914
H -3.8938 -1.4691 0.0579
C -3.4781 -0.5363 0.4463
C -1.3430 0.6531 1.0498
C -1.9161 0.8299 2.4490
O 2.1607 0.1797 -0.1421
H 0.6205 1.4487 1.5132
C -1.9553 -0.5903 0.3977
C 6.1396 -0.1182 0.2999
H 0.5487 -1.0750 -1.9435
C -1.3990 -0.8220 -1.0097
N -3.3665 0.9257 2.3810
H 6.2731 -0.3935 1.3391
H -2.2914 -0.6254 -3.6891
H 2.6529 1.3244 -1.7942

Rotational constants (GHz): 0.784, 0.185, 0.157

**COC(=O)CO[C@@H]1C[C@H]2CNCC[C@@H]2[C@@H](NN)C1, C12H23N3O3**

41
COC(=O)CO[C@@H]1C[C@H]2CNCC[C@@H]2[C@@H](NN)C1 C12H23N3O3
H -1.7867 -1.8804 0.3415
H -2.0126 0.9108 -2.9706
N -2.2828 -0.0294 -3.2439
C -0.1868 0.9849 0.5268
C 0.2799 -1.4798 0.7280
H -1.4382 -3.3675 -1.5945
H 0.2888 -3.0232 -1.5729
O 2.3056 4.3898 0.8130
C 0.4712 -2.6465 1.6854
H -0.4359 -2.7380 2.3079
C 1.9620 5.7792 0.7465
H -0.4467 1.8895 1.0831
C 1.8735 2.1283 0.3682
C -0.3722 -4.2186 0.0751
C -0.6014 -3.1168 -0.9453
H -1.6460 -0.3231 -3.9718
H 1.3101 -2.4451 2.3538
C -1.0539 -0.6269 -1.2267
C -0.8613 -1.7846 -0.2486
H -0.8423 -0.2766 2.1214
H 1.1989 -1.3794 0.1428
C 0.0404 -0.1788 1.4813
O 0.3826 3.9341 -0.2604
C -1.2973 0.6736 -0.4577
H -2.2348 0.5730 0.0991
O 0.9953 1.2374 -0.2416
H 0.9424 -4.6215 1.5783
N -2.1324 -0.9466 -2.1621
H 2.0352 1.9066 1.4287
H 0.8865 0.0358 2.1404
H -3.0151 -0.9454 -1.6654
C 1.4054 3.5684 0.2528
H -0.1425 -0.5264 -1.8233
H -1.3978 1.5270 -1.1296
H 1.8756 6.0952 -0.2897
N 0.7496 -3.8640 0.9377
H -0.1427 -5.1589 -0.4254
H 1.0177 5.9581 1.2537
H 2.8386 2.0474 -0.1305
H 2.7701 6.3038 1.2422
H -1.2998 -4.3653 0.6523

Rotational constants (GHz): 0.698, 0.213, 0.173

**C[C@@H](Br)CCC1CCC1, C8H15Br**

24
C[C@@H](Br)CCC1CCC1 C8H15Br
Br 2.3773 1.4300 1.9598
C -0.4806 -1.0319 -0.8073
H -0.0037 3.9469 0.3497
C 0.6399 -0.0747 -0.4666
H -0.5731 1.6945 -0.4587
H 0.0003 3.3030 1.9977
H -0.5626 -1.8641 1.2061
H -0.1425 -2.5865 -2.4269
C -1.2934 -3.0049 -0.5130
H -2.1665 -1.2955 0.7006
C 0.6184 3.4888 1.1206
C 0.1233 1.1829 0.2153
H 1.1853 0.1997 -1.3750
H -1.2022 -0.5512 -1.4734
H -2.2139 -3.0435 -1.0932
H 1.8574 2.3755 -0.2494
C -0.1273 -2.4348 -1.3496
C 1.1895 2.1927 0.5902
H 0.8360 -2.7623 -0.9566
H -0.4437 0.9191 1.1118
H 1.3516 -0.5803 0.1902
H 1.4058 4.1872 1.3935
C -1.2305 -1.7283 0.3537
H -1.1447 -3.9621 -0.0195

Rotational constants (GHz): 2.232, 0.445, 0.406